**Tautomeric equilibria (calculated, gas phase, 298.15 K, ±0.02 eV)**

| tautomer A | tautomer B | ΔH (A to B) (eV) | ΔG (A to B) (eV) |
| --- | --- | --- | --- |
| O=C1CCCN1S | OC1=CCCN1S | 0.974 | 0.999 |
| C=CC1CC(=O)N(C(F)(F)F)C1 | C=CC1C=C(O)N(C(F)(F)F)C1 | 1.000 | 1.003 |
| CC(=O)CS(=O)(=O)NCN(C)C | C=C(O)CS(=O)(=O)NCN(C)C | 0.394 | 0.451 |
| CC(=O)CS(=O)(=O)NCN(C)C | CC(O)=CS(=O)(=O)NCN(C)C | 0.241 | 0.260 |
| CC(=O)CC=CCC1CC1 | CC(O)=CC=CCC1CC1 | 0.247 | 0.270 |
| CC(=O)CC=CCC1CC1 | C=C(O)C=CCCC1CC1 | 0.366 | 0.405 |
| CC(=O)CC=CCC1CC1 | CC(=O)C=CCCC1CC1 | -0.090 | -0.073 |
| CC(=O)CC=CCC1CC1 | C=C(O)CC=CCC1CC1 | 0.484 | 0.517 |